# Computed conformers (isolated molecules, atoms numbered as in the SMILES, hydrogens last, from a machine-learned potential, ±0.1 kcal/mol)

## C=CC#Cn1nc(NC(=O)[C@@H](/C=N\OC=O)OC(F)(F)F)nc1C

{"conformer": "1", "shape": "N6-C7-N8-C9 -7°; C7-N8-C9-O10 180°; N8-C9-C11-C12 82°; C9-C11-C12-N13 -144°; C12-N13-O14-C15 170°", "delta_e_kcal_per_mol": 0.00}
{"conformer": "2", "shape": "N6-C7-N8-C9 165°; C7-N8-C9-O10 179°; N8-C9-C11-C12 98°; C9-C11-C12-N13 -138°; C12-N13-O14-C15 171°", "delta_e_kcal_per_mol": 1.02}
{"conformer": "3", "shape": "N6-C7-N8-C9 174°; C7-N8-C9-O10 -180°; N8-C9-C11-C12 98°; C9-C11-C12-N13 -134°; C12-N13-O14-C15 170°", "delta_e_kcal_per_mol": 1.03}
{"conformer": "4", "shape": "N6-C7-N8-C9 6°; C7-N8-C9-O10 -6°; N8-C9-C11-C12 -131°; C9-C11-C12-N13 58°; C12-N13-O14-C15 -175°", "delta_e_kcal_per_mol": 1.70}

## C=C/C(=C(/C#N)c1nsc(C(N)=O)n1)S(N)(=O)=O

{"conformer": "1", "shape": "C1-C2-C3-C4 -156°; C3-C4-C7-N8 17°; S9-C10-C11-N12 178°; C10-C11-N12-H22 -179°; C2-C3-S15-N16 124°", "delta_e_kcal_per_mol": 0.00}
{"conformer": "2", "shape": "C1-C2-C3-C4 164°; C3-C4-C7-N8 -25°; S9-C10-C11-N12 -179°; C10-C11-N12-H22 0°; C2-C3-S15-N16 133°", "delta_e_kcal_per_mol": 0.24}
{"conformer": "3", "shape": "C1-C2-C3-C4 48°; C3-C4-C7-N8 53°; S9-C10-C11-N12 179°; C10-C11-N12-H22 -179°; C2-C3-S15-N16 -137°", "delta_e_kcal_per_mol": 1.27}
{"conformer": "4", "shape": "C1-C2-C3-C4 45°; C3-C4-C7-N8 -134°; S9-C10-C11-N12 -178°; C10-C11-N12-H22 179°; C2-C3-S15-N16 117°", "delta_e_kcal_per_mol": 1.43}
{"conformer": "5", "shape": "C1-C2-C3-C4 47°; C3-C4-C7-N8 51°; S9-C10-C11-N12 178°; C10-C11-N12-H22 -178°; C2-C3-S15-N16 117°", "delta_e_kcal_per_mol": 1.68}